## Reaction enthalpies from bond strengths, calculated (isolated molecules, 298.15 K, bond dissociation enthalpies in kcal/mol, from a machine-learned potential, ±0.5 kcal/mol)

ClCCCC(Cl)CCl + [H][H] -> CC(Cl)CCl + CCCl: ΔH -9.9 kcal/mol
  broken: C-C in ClCCCC(Cl)CCl 89.6, H-H in [H][H] 104.1
  formed: C-H in CC(Cl)CCl 102.1, C-H in CCCl 101.5